**Calculated conformers of CN(C)[C@@]12CCCCC[C@@]1(N(C)c1ncsc1N)NCCC2 (gas phase, atoms numbered as in the SMILES, hydrogens last, ±0.4 kJ/mol)**

| conformer | shape | relative energy (kJ/mol) |
| --- | --- | --- |
| 1 | C1-N2-C4-C5 171°; C9-C10-N11-C12 176°; C10-N11-C13-N14 50°; S16-C17-N18-H43 -46°; N2 on C4 axial; C5 on C4 equatorial; C9 on C10 equatorial; N11 on C10 axial; hydrogen bond N19-H···N14 2.23 Å | 0.0 |
| 2 | C1-N2-C4-C5 42°; C9-C10-N11-C12 175°; C10-N11-C13-N14 51°; S16-C17-N18-H43 55°; N2 on C4 axial; C5 on C4 equatorial; C9 on C10 equatorial; N11 on C10 axial; hydrogen bond N19-H···N14 2.24 Å | 2.7 |
| 3 | C1-N2-C4-C5 -180°; C9-C10-N11-C12 175°; C10-N11-C13-N14 46°; S16-C17-N18-H43 -50°; N2 on C4 axial; C5 on C4 equatorial; C9 on C10 equatorial; N11 on C10 axial; hydrogen bond N19-H···N14 2.21 Å | 10.3 |
| 4 | C1-N2-C4-C5 -154°; C9-C10-N11-C12 63°; C10-N11-C13-N14 57°; S16-C17-N18-H43 -52°; N2 on C4 axial; C5 on C4 equatorial; C9 on C10 equatorial; N11 on C10 axial | 16.6 |